# Conformers of C=CC[C@@H](C#N)Cc1ccccc1, computed (gas phase, atoms numbered as in the SMILES, hydrogens last, ±0.1 kcal/mol)

| conformer | shape | energy above the lowest (kcal/mol) |
| --- | --- | --- |
| 1 | C1-C2-C3-C4 -124°; C2-C3-C4-C5 -61°; C3-C4-C7-C8 62°; C4-C7-C8-C9 -110° | 0.00 |
| 2 | C1-C2-C3-C4 118°; C2-C3-C4-C5 61°; C3-C4-C7-C8 64°; C4-C7-C8-C9 72° | 0.47 |
| 3 | C1-C2-C3-C4 127°; C2-C3-C4-C5 171°; C3-C4-C7-C8 -57°; C4-C7-C8-C9 -75° | 0.48 |
| 4 | C1-C2-C3-C4 120°; C2-C3-C4-C5 61°; C3-C4-C7-C8 -57°; C4-C7-C8-C9 -81° | 0.65 |
| 5 | C1-C2-C3-C4 119°; C2-C3-C4-C5 169°; C3-C4-C7-C8 171°; C4-C7-C8-C9 90° | 0.72 |